**Isomers of C11H14ClNO (computed, gas phase, 298.15 K, ±0.2 kcal/mol)**

| isomer | relative enthalpy (kcal/mol) |
| --- | --- |
| C#C[C@H]1C[C@H](OCC)[C@H](C#N)C[C@H]1Cl | 0.0 |
| C#C[C@H]1C[C@H](OCC)[C@@H](C#N)C[C@H]1Cl | 1.2 |
| C#C[C@H]1C[C@H](OCC)[C@H](C#N)C[C@@H]1Cl | 1.0 |
| C#C[C@H]1C[C@H](OCC)[C@@H](C#N)C[C@@H]1Cl | 0.0 |